## Torsional energies (computed, gas phase, the rest relaxed at each angle, atoms numbered as in the SMILES, hydrogens last, from a machine-learned potential, ±0.004 eV)

### Cl/N=C/C=C/c1ccccc1

| N2-C3-C4-C5 angle (degrees) | relative energy (eV) |
| --- | --- |
| -150 | 0.081 |
| -120 | 0.273 |
| -90 | 0.345 |
| -60 | 0.233 |
| -30 | 0.146 |
| 0 | 0.134 |
| 30 | 0.146 |
| 60 | 0.233 |
| 90 | 0.345 |
| 120 | 0.273 |
| 150 | 0.081 |
| 180 | 0.000 |

### FC(F)c1ccncn1

| F1-C2-C4-C5 angle (degrees) | relative energy (eV) |
| --- | --- |
| -150 | 0.078 |
| -120 | 0.022 |
| -90 | 0.000 |
| -60 | 0.001 |
| -30 | 0.000 |
| 0 | 0.020 |
| 30 | 0.000 |
| 60 | 0.001 |
| 90 | 0.000 |
| 120 | 0.022 |
| 150 | 0.078 |
| 180 | 0.131 |

### CC#CCC(C)=O

| C3-C4-C5-C6 angle (degrees) | relative energy (eV) |
| --- | --- |
| -150 | 0.072 |
| -120 | 0.093 |
| -90 | 0.045 |
| -60 | 0.008 |
| -30 | 0.000 |
| 0 | 0.010 |
| 30 | 0.000 |
| 60 | 0.008 |
| 90 | 0.045 |
| 120 | 0.093 |
| 150 | 0.072 |
| 180 | 0.051 |

### Sc1cc(CCl)on1

| C3-C4-C5-Cl6 angle (degrees) | relative energy (eV) |
| --- | --- |
| -150 | 0.080 |
| -120 | 0.019 |
| -90 | 0.009 |
| -60 | 0.030 |
| -30 | 0.015 |
| 0 | 0.000 |
| 30 | 0.015 |
| 60 | 0.030 |
| 90 | 0.009 |
| 120 | 0.019 |
| 150 | 0.080 |
| 180 | 0.140 |